# Conformers (computed, isolated molecules, atoms numbered as in the SMILES, hydrogens last, from a machine-learned potential, ±0.4 kJ/mol)

## CC(C)[C@@H]1CCCC[C@H](C)[C@H]1C(F)F

conformer: shape | ΔE (kJ/mol)
1: C1-C2-C4-C5 -170°; C9-C11-C12-F13 -169° | 0.0
2: C1-C2-C4-C5 -45°; C9-C11-C12-F13 -72° | 4.9
3: C1-C2-C4-C5 -174°; C9-C11-C12-F13 63° | 5.6
4: C1-C2-C4-C5 -62°; C9-C11-C12-F13 80° | 11.1
5: C1-C2-C4-C5 -48°; C9-C11-C12-F13 177° | 11.9

## C=CC/C=C/c1cccc(C(F)F)c1

1: C1-C2-C3-C4 117°; C2-C3-C4-C5 118°; C4-C5-C6-C7 165°; C9-C10-C11-F12 -158° | 0.0
2: C1-C2-C3-C4 117°; C2-C3-C4-C5 118°; C4-C5-C6-C7 13°; C9-C10-C11-F12 -30° | 0.0
3: C1-C2-C3-C4 117°; C2-C3-C4-C5 117°; C4-C5-C6-C7 -7°; C9-C10-C11-F12 150° | 0.0
4: C1-C2-C3-C4 -11°; C2-C3-C4-C5 116°; C4-C5-C6-C7 -169°; C9-C10-C11-F12 39° | 0.4
5: C1-C2-C3-C4 -11°; C2-C3-C4-C5 117°; C4-C5-C6-C7 163°; C9-C10-C11-F12 150° | 0.6

## C=C[C@@H](C#CC)C[C@@H](C=C)C(F)F

1: C1-C2-C3-C4 120°; C2-C3-C7-C8 63°; C3-C7-C8-C9 66°; C7-C8-C9-C10 -122°; C7-C8-C11-F12 -59° | 0.0
2: C1-C2-C3-C4 -3°; C2-C3-C7-C8 -178°; C3-C7-C8-C9 -179°; C7-C8-C9-C10 -2°; C7-C8-C11-F12 -179° | 4.8
3: C1-C2-C3-C4 -1°; C2-C3-C7-C8 -50°; C3-C7-C8-C9 175°; C7-C8-C9-C10 -112°; C7-C8-C11-F12 -63° | 6.9
4: C1-C2-C3-C4 125°; C2-C3-C7-C8 -176°; C3-C7-C8-C9 163°; C7-C8-C9-C10 10°; C7-C8-C11-F12 179° | 8.4
5: C1-C2-C3-C4 125°; C2-C3-C7-C8 -178°; C3-C7-C8-C9 171°; C7-C8-C9-C10 5°; C7-C8-C11-F12 70° | 9.7

## C=C[C@@H](C#CC)C[C@H](C=C)C(F)F

1: C1-C2-C3-C4 124°; C2-C3-C7-C8 178°; C3-C7-C8-C9 -67°; C7-C8-C9-C10 112°; C7-C8-C11-F12 -177° | 0.0
2: C1-C2-C3-C4 -4°; C2-C3-C7-C8 -55°; C3-C7-C8-C9 -68°; C7-C8-C9-C10 133°; C7-C8-C11-F12 -59° | 4.3
3: C1-C2-C3-C4 123°; C2-C3-C7-C8 176°; C3-C7-C8-C9 -71°; C7-C8-C9-C10 -14°; C7-C8-C11-F12 55° | 5.4
4: C1-C2-C3-C4 118°; C2-C3-C7-C8 56°; C3-C7-C8-C9 180°; C7-C8-C9-C10 112°; C7-C8-C11-F12 177° | 6.7
5: C1-C2-C3-C4 7°; C2-C3-C7-C8 -81°; C3-C7-C8-C9 -175°; C7-C8-C9-C10 -1°; C7-C8-C11-F12 61° | 8.0

## CC[C@@H]1C[C@@H](OC)CO1

1: C1-C2-C3-C4 179°; C4-C5-O6-C7 -80° | 0.0
2: C1-C2-C3-C4 177°; C4-C5-O6-C7 -172° | 1.3
3: C1-C2-C3-C4 58°; C4-C5-O6-C7 -80° | 3.7
4: C1-C2-C3-C4 57°; C4-C5-O6-C7 -175° | 7.3

## CC[C@@H]1C[C@H](OC)CO1

1: C1-C2-C3-C4 -64°; C4-C5-O6-C7 71° | 0.0
2: C1-C2-C3-C4 176°; C4-C5-O6-C7 173° | 0.7
3: C1-C2-C3-C4 -72°; C4-C5-O6-C7 173° | 1.8
4: C1-C2-C3-C4 180°; C4-C5-O6-C7 72° | 2.7
5: C1-C2-C3-C4 180°; C4-C5-O6-C7 175° | 3.9